## Conformers, calculated (isolated molecules, atoms numbered as in the SMILES, hydrogens last, machine-learned potential, ±0.4 kJ/mol)

### C=C[C@@]1(NN)CCN[C@@]23CCNC[C@@]2(CC)C[C@@H](CCO)C[C@@H]13

| conformer | shape | ΔE (kJ/mol) |
| --- | --- | --- |
| 1 | C1-C2-C3-N4 -108°; C2-C3-N4-N5 -60°; C3-N4-N5-H28 -150°; C13-C14-C15-C16 71°; C17-C18-C19-C20 -176°; C2 on C3 equatorial; N4 on C3 axial; C10 on C9 axial; C14 on C9 equatorial; C22 on C23 axial; N8 on C9 axial; C23 on C9 equatorial; C15 on C14 axial; C17 on C14 equatorial; N8 on C9 axial; C10 on C9 equatorial; C13 on C14 equatorial; C15 on C14 axial; C19 on C18 equatorial; C3 on C23 equatorial | 0.00 |
| 2 | C1-C2-C3-N4 91°; C2-C3-N4-N5 -62°; C3-N4-N5-H28 -84°; C13-C14-C15-C16 71°; C17-C18-C19-C20 41°; C2 on C3 equatorial; N4 on C3 axial; C10 on C9 axial; C14 on C9 equatorial; C22 on C23 axial; N8 on C9 axial; C23 on C9 equatorial; C15 on C14 axial; C17 on C14 equatorial; N8 on C9 axial; C10 on C9 equatorial; C13 on C14 equatorial; C15 on C14 axial; C19 on C18 equatorial; C3 on C23 equatorial | 5.02 |
| 3 | C1-C2-C3-N4 -106°; C2-C3-N4-N5 59°; C3-N4-N5-H28 161°; C13-C14-C15-C16 71°; C17-C18-C19-C20 -176°; hydrogen bond N8-H···N12 2.10 Å | 15.25 |
| 4 | C1-C2-C3-N4 24°; C2-C3-N4-N5 70°; C3-N4-N5-H28 39°; C13-C14-C15-C16 71°; C17-C18-C19-C20 -65°; hydrogen bond N8-H···N12 2.11 Å | 19.96 |
| 5 | C1-C2-C3-N4 23°; C2-C3-N4-N5 73°; C3-N4-N5-H28 -60°; C13-C14-C15-C16 70°; C17-C18-C19-C20 57°; C2 on C3 equatorial; N4 on C3 axial; C10 on C9 axial; C14 on C9 equatorial; C22 on C23 axial; N8 on C9 axial; C23 on C9 equatorial; C15 on C14 axial; C17 on C14 equatorial; N8 on C9 axial; C10 on C9 equatorial; C13 on C14 equatorial; C15 on C14 axial; C19 on C18 equatorial; C3 on C23 equatorial | 28.55 |

### C=C[C@@]1(NN)CCN[C@@]23CCNC[C@]2(CC)C[C@@H](CCO)C[C@@H]13

| conformer | shape | ΔE (kJ/mol) |
| --- | --- | --- |
| 1 | C1-C2-C3-N4 -103°; C2-C3-N4-N5 59°; C3-N4-N5-H28 -79°; C13-C14-C15-C16 -49°; C17-C18-C19-C20 -63°; C2 on C3 equatorial; N4 on C3 axial; C10 on C9 axial; C14 on C9 equatorial; C22 on C23 axial; N8 on C9 equatorial; C23 on C9 axial; C15 on C14 axial; C17 on C14 equatorial; N8 on C9 axial; C10 on C9 equatorial; C13 on C14 axial; C15 on C14 equatorial; C19 on C18 equatorial; C3 on C23 equatorial | 0.00 |
| 2 | C1-C2-C3-N4 33°; C2-C3-N4-N5 55°; C3-N4-N5-H28 -81°; C13-C14-C15-C16 -50°; C17-C18-C19-C20 -177°; C2 on C3 equatorial; N4 on C3 axial; C10 on C9 axial; C14 on C9 equatorial; C22 on C23 axial; N8 on C9 equatorial; C23 on C9 axial; C15 on C14 axial; C17 on C14 equatorial; N8 on C9 axial; C10 on C9 equatorial; C13 on C14 axial; C15 on C14 equatorial; C19 on C18 equatorial; C3 on C23 equatorial | 3.62 |
| 3 | C1-C2-C3-N4 -8°; C2-C3-N4-N5 -80°; C3-N4-N5-H28 79°; C13-C14-C15-C16 -48°; C17-C18-C19-C20 -66°; C2 on C3 equatorial; N4 on C3 axial; C10 on C9 axial; C14 on C9 equatorial; C22 on C23 axial; N8 on C9 equatorial; C23 on C9 axial; C15 on C14 axial; C17 on C14 equatorial; N8 on C9 axial; C10 on C9 equatorial; C13 on C14 axial; C15 on C14 equatorial; C19 on C18 equatorial; C3 on C23 equatorial | 24.20 |
| 4 | C1-C2-C3-N4 -110°; C2-C3-N4-N5 -72°; C3-N4-N5-H28 85°; C13-C14-C15-C16 -153°; C17-C18-C19-C20 -66°; C2 on C3 equatorial; N4 on C3 axial; C10 on C9 axial; C14 on C9 equatorial; C22 on C23 axial; N8 on C9 equatorial; C23 on C9 axial; C15 on C14 axial; C17 on C14 equatorial; N8 on C9 axial; C10 on C9 equatorial; C13 on C14 axial; C15 on C14 equatorial; C19 on C18 equatorial; C3 on C23 equatorial | 28.10 |

### C=C[C@@]1(NN)CNCSC1

| conformer | shape | ΔE (kJ/mol) |
| --- | --- | --- |
| 1 | C1-C2-C3-N4 -22°; C2-C3-N4-N5 -55°; C3-N4-N5-H15 -89°; C2 on C3 axial; N4 on C3 equatorial | 0.00 |
| 2 | C1-C2-C3-N4 126°; C2-C3-N4-N5 -65°; C3-N4-N5-H15 -34°; C2 on C3 axial; N4 on C3 equatorial | 5.50 |
| 3 | C1-C2-C3-N4 108°; C2-C3-N4-N5 55°; C3-N4-N5-H15 -35°; C2 on C3 axial; N4 on C3 equatorial | 11.49 |
| 4 | C1-C2-C3-N4 115°; C2-C3-N4-N5 -60°; C3-N4-N5-H15 -86° | 15.73 |
| 5 | C1-C2-C3-N4 116°; C2-C3-N4-N5 -66°; C3-N4-N5-H15 80° | 18.88 |

### C=C[C@@]1(NO)C[C@@H]1Br

| conformer | shape | ΔE (kJ/mol) |
| --- | --- | --- |
| 1 | C1-C2-C3-N4 -136°; C2-C3-N4-O5 -57°; C3-N4-O5-H13 -106° | 0.00 |
| 2 | C1-C2-C3-N4 123°; C2-C3-N4-O5 -72°; C3-N4-O5-H13 117° | 7.27 |
| 3 | C1-C2-C3-N4 -137°; C2-C3-N4-O5 -66°; C3-N4-O5-H13 127° | 7.76 |
| 4 | C1-C2-C3-N4 121°; C2-C3-N4-O5 57°; C3-N4-O5-H13 122° | 9.97 |
| 5 | C1-C2-C3-N4 128°; C2-C3-N4-O5 82°; C3-N4-O5-H13 -127° | 12.15 |

### C=C[C@@]1(NO)C[C@H]1Br

| conformer | shape | ΔE (kJ/mol) |
| --- | --- | --- |
| 1 | C1-C2-C3-N4 -120°; C2-C3-N4-O5 -55°; C3-N4-O5-H13 -121° | 0.00 |
| 2 | C1-C2-C3-N4 -116°; C2-C3-N4-O5 177°; C3-N4-O5-H13 126° | 5.33 |
| 3 | C1-C2-C3-N4 92°; C2-C3-N4-O5 60°; C3-N4-O5-H13 123° | 8.17 |
| 4 | C1-C2-C3-N4 85°; C2-C3-N4-O5 -58°; C3-N4-O5-H13 -121° | 8.20 |

### C=C[C@@]1(NO)C[C@@H]1C(=O)[C@@H]1CCN1C

| conformer | shape | ΔE (kJ/mol) |
| --- | --- | --- |
| 1 | C1-C2-C3-N4 127°; C2-C3-N4-O5 -73°; C3-N4-O5-H19 121°; C6-C7-C8-O9 -15°; C7-C8-C10-C11 83°; hydrogen bond N4-H···O9 2.15 Å | 0.00 |
| 2 | C1-C2-C3-N4 174°; C2-C3-N4-O5 -72°; C3-N4-O5-H19 131°; C6-C7-C8-O9 -15°; C7-C8-C10-C11 69°; hydrogen bond N4-H···O9 2.13 Å | 2.30 |
| 3 | C1-C2-C3-N4 128°; C2-C3-N4-O5 -76°; C3-N4-O5-H19 120°; C6-C7-C8-O9 -13°; C7-C8-C10-C11 -105°; hydrogen bond N4-H···O9 2.16 Å | 15.65 |
| 4 | C1-C2-C3-N4 -130°; C2-C3-N4-O5 -61°; C3-N4-O5-H19 -124°; C6-C7-C8-O9 -11°; C7-C8-C10-C11 68° | 16.83 |
| 5 | C1-C2-C3-N4 123°; C2-C3-N4-O5 152°; C3-N4-O5-H19 66°; C6-C7-C8-O9 -32°; C7-C8-C10-C11 90°; hydrogen bond O5-H···O9 1.80 Å | 19.71 |